Heats of reaction, computed (gas phase, 298.15 K, ±3 kJ/mol)

{"reaction": "CO (methanol) + NCCC(=O)c1cccc(C(=O)O)c1 -> COC(=O)c1cccc(C(=O)CCN)c1 + O (water)", "type": "reverse of the hydrolysis of the C(=O)-O bond", "reaction_enthalpy_kj_per_mol": -21}
{"reaction": "COC(=O)c1cccc(C(O)(CCN)OC)c1 -> COC(=O)c1cccc(C(=O)CCN)c1 + CO (methanol)", "type": "reverse of the addition of methanol to the carbonyl group", "reaction_enthalpy_kj_per_mol": 23}
{"reaction": "COC(=O)c1cc(C(=O)CCN)ccc1[N+](=O)[O-] + O (water) -> COC(=O)c1cccc(C(=O)CCN)c1 + O[N+](=O)[O-] (nitric acid)", "type": "reverse of the nitration of the aromatic ring with nitric acid", "reaction_enthalpy_kj_per_mol": 92}
{"reaction": "CCC(=O)c1cccc(C(=O)OC)c1 + CN (methylamine) -> COC(=O)c1cccc(C(=O)CCN)c1 + C (methane)", "type": "reverse of the exchange of groups with methane", "reaction_enthalpy_kj_per_mol": -23}
{"reaction": "COC1CCCC(Cl)O1 + Br (hydrogen bromide) -> COC1CCCC(Br)O1 + Cl (hydrogen chloride)", "type": "reverse of the exchange of bromine for chlorine", "reaction_enthalpy_kj_per_mol": -8}
{"reaction": "COC1CCC=CO1 + Br (hydrogen bromide) -> COC1CCCC(Br)O1", "type": "reverse of the loss of hydrogen bromide", "reaction_enthalpy_kj_per_mol": -67}
{"reaction": "COC1OC(Br)CCC1Cl + Cl (hydrogen chloride) -> COC1CCCC(Br)O1 + ClCl (chlorine)", "type": "reverse of the chlorination of a saturated carbon", "reaction_enthalpy_kj_per_mol": 121}
{"reaction": "COC1CCCC(N)O1 + Br (hydrogen bromide) -> COC1CCCC(Br)O1 + N (ammonia)", "type": "reverse of the exchange of bromine for amino", "reaction_enthalpy_kj_per_mol": 1}
{"reaction": "CC(C)CC(C#N)=CC#N + O (water) -> CC(C)CC(O)(C#N)CC#N", "type": "reverse of the loss of water", "reaction_enthalpy_kj_per_mol": -19}
{"reaction": "C#N (hydrogen cyanide) + CC(C)CC(C)(O)CC#N -> CC(C)CC(O)(C#N)CC#N + C (methane)", "type": "reverse of the exchange of groups with methane", "reaction_enthalpy_kj_per_mol": -9}
{"reaction": "CC(C)CC(O)(C#N)C(Cl)C#N + Cl (hydrogen chloride) -> CC(C)CC(O)(C#N)CC#N + ClCl (chlorine)", "type": "reverse of the chlorination of a saturated carbon", "reaction_enthalpy_kj_per_mol": 96}
{"reaction": "CC(C)C=C(C#N)CC#N + O (water) -> CC(C)CC(O)(C#N)CC#N", "type": "reverse of the loss of water", "reaction_enthalpy_kj_per_mol": -19}